Conformers, calculated (isolated molecules, atoms numbered as in the SMILES, hydrogens last, machine-learned potential, ±0.004 eV)

**CSc1c(Cl)nc2c(F)ccc(NC(=O)n3cc(C)cn3)c2c1O**

conformer	shape	ΔE (eV)
1	C1-S2-C3-C4 78°; C11-C12-N13-C14 -3°; C12-N13-C14-O15 -1°; N13-C14-N16-C17 179°; C22-C23-O24-H36 179°	0.000
2	C1-S2-C3-C4 -78°; C11-C12-N13-C14 3°; C12-N13-C14-O15 0°; N13-C14-N16-C17 180°; C22-C23-O24-H36 -179°; hydrogen bond N13-H···N21 2.11 Å	0.016

**CSc1c(F)cc(C)c(NN)c1CO**

conformer	shape	ΔE (eV)
1	C1-S2-C3-C4 -67°; C7-C9-N10-N11 -113°; C9-N10-N11-H23 -86°; C9-C12-C13-O14 -99°; C12-C13-O14-H27 -73°	0.000
2	C1-S2-C3-C4 64°; C7-C9-N10-N11 112°; C9-N10-N11-H23 -23°; C9-C12-C13-O14 -46°; C12-C13-O14-H27 40°	0.031
3	C1-S2-C3-C4 61°; C7-C9-N10-N11 71°; C9-N10-N11-H23 -89°; C9-C12-C13-O14 -63°; C12-C13-O14-H27 -60°; hydrogen bond N10-H···O14 2.15 Å	0.041
4	C1-S2-C3-C4 62°; C7-C9-N10-N11 -85°; C9-N10-N11-H23 -83°; C9-C12-C13-O14 -22°; C12-C13-O14-H27 48°	0.094
5	C1-S2-C3-C4 66°; C7-C9-N10-N11 118°; C9-N10-N11-H23 157°; C9-C12-C13-O14 -125°; C12-C13-O14-H27 -71°	0.100

**CSc1c(F)ccc(C(F)(F)Cl)c1S(C)(=O)=O**

conformer	shape	ΔE (eV)
1	C1-S2-C3-C4 44°; C7-C8-C9-F10 -27°; C8-C13-S14-C15 -100°	0.000
2	C1-S2-C3-C4 -80°; C7-C8-C9-F10 110°; C8-C13-S14-C15 -110°	0.048
3	C1-S2-C3-C4 -46°; C7-C8-C9-F10 4°; C8-C13-S14-C15 107°	0.051
4	C1-S2-C3-C4 -77°; C7-C8-C9-F10 -144°; C8-C13-S14-C15 -105°	0.084
5	C1-S2-C3-C4 46°; C7-C8-C9-F10 -143°; C8-C13-S14-C15 -101°	0.088

**CSc1c(F)cnc2[nH]c(N(O)/C(=N\O)[Si](C)(C)C)nc12**

conformer	shape	ΔE (eV)
1	C1-S2-C3-C4 -134°; N9-C10-N11-O12 -6°; C10-N11-O12-H27 146°; C10-N11-C13-N14 -165°; C13-N14-O15-H28 180°; hydrogen bond O12-H···O15 1.90 Å	0.000
2	C1-S2-C3-C4 167°; N9-C10-N11-O12 173°; C10-N11-O12-H27 1°; C10-N11-C13-N14 -73°; C13-N14-O15-H28 -173°; hydrogen bond N9-H···O15 1.97 Å; hydrogen bond O12-H···N20 1.88 Å	0.032
3	C1-S2-C3-C4 -36°; N9-C10-N11-O12 8°; C10-N11-O12-H27 -145°; C10-N11-C13-N14 165°; C13-N14-O15-H28 180°; hydrogen bond O12-H···O15 1.88 Å	0.033
4	C1-S2-C3-C4 -128°; N9-C10-N11-O12 11°; C10-N11-O12-H27 -143°; C10-N11-C13-N14 162°; C13-N14-O15-H28 179°; hydrogen bond O12-H···O15 1.81 Å	0.043
5	C1-S2-C3-C4 -176°; N9-C10-N11-O12 5°; C10-N11-O12-H27 -144°; C10-N11-C13-N14 165°; C13-N14-O15-H28 179°; hydrogen bond O12-H···O15 1.87 Å	0.050

**CSc1c(F)oc(N[C@H](C)[P@@](C)CBr)c1C**

conformer	shape	ΔE (eV)
1	C1-S2-C3-C4 -105°; O6-C7-N8-C9 73°; C7-N8-C9-C10 -79°; N8-C9-P11-C12 -171°; C9-P11-C13-Br14 -54°	0.000
2	C1-S2-C3-C4 102°; O6-C7-N8-C9 77°; C7-N8-C9-C10 -74°; N8-C9-P11-C12 -172°; C9-P11-C13-Br14 -55°	0.010
3	C1-S2-C3-C4 101°; O6-C7-N8-C9 84°; C7-N8-C9-C10 -68°; N8-C9-P11-C12 -172°; C9-P11-C13-Br14 -56°	0.013
4	C1-S2-C3-C4 -105°; O6-C7-N8-C9 -75°; C7-N8-C9-C10 -68°; N8-C9-P11-C12 -174°; C9-P11-C13-Br14 -57°	0.063

**CSc1c(N(C)O)cc2cccc(O)c2c1C(F)(F)F**

conformer	shape	ΔE (eV)
1	C1-S2-C3-C4 74°; C3-C4-N5-C6 -169°; C4-N5-O7-H27 -85°; C12-C13-O14-H32 -5°; C15-C16-C17-F18 97°	0.000
2	C1-S2-C3-C4 68°; C3-C4-N5-C6 -176°; C4-N5-O7-H27 -86°; C12-C13-O14-H32 4°; C15-C16-C17-F18 -93°	0.005
3	C1-S2-C3-C4 -72°; C3-C4-N5-C6 -86°; C4-N5-O7-H27 -114°; C12-C13-O14-H32 5°; C15-C16-C17-F18 140°	0.036
4	C1-S2-C3-C4 -71°; C3-C4-N5-C6 -86°; C4-N5-O7-H27 -113°; C12-C13-O14-H32 144°; C15-C16-C17-F18 21°	0.047
5	C1-S2-C3-C4 63°; C3-C4-N5-C6 78°; C4-N5-O7-H27 114°; C12-C13-O14-H32 142°; C15-C16-C17-F18 -92°	0.049